**Computed conformers (isolated molecules, atoms numbered as in the SMILES, hydrogens last, from a machine-learned potential, ±0.4 kJ/mol)**

CC(=O)N[C@@]1(Br)CCC[C@H](C)S1:

conformer: shape | relative energy (kJ/mol)
- 1: C1-C2-N4-C5 169°; C2-N4-C5-Br6 -67°; N4 on C5 equatorial; Br6 on C5 axial; C11 on C10 axial | 0.00
- 2: C1-C2-N4-C5 -171°; C2-N4-C5-Br6 -172°; N4 on C5 equatorial; Br6 on C5 axial; C11 on C10 axial | 3.05
- 3: C1-C2-N4-C5 168°; C2-N4-C5-Br6 -69° | 3.80
- 4: C1-C2-N4-C5 -172°; C2-N4-C5-Br6 176° | 5.30
- 5: C1-C2-N4-C5 15°; C2-N4-C5-Br6 61°; N4 on C5 equatorial; Br6 on C5 axial; C11 on C10 axial | 5.31

CC(C)CC(O)(O)c1cn[nH]n1:

- 1: C1-C2-C4-C5 65°; C2-C4-C5-O6 -73°; C4-C5-O6-H22 161°; C4-C5-O7-H23 61°; C4-C5-C8-C9 65° | 0.00
- 2: C1-C2-C4-C5 63°; C2-C4-C5-O6 -70°; C4-C5-O6-H22 -56°; C4-C5-O7-H23 -176°; C4-C5-C8-C9 -119° | 0.29
- 3: C1-C2-C4-C5 65°; C2-C4-C5-O6 169°; C4-C5-O6-H22 -175°; C4-C5-O7-H23 -134°; C4-C5-C8-C9 -58°; hydrogen bond O7-H···N12 2.09 Å | 1.91
- 4: C1-C2-C4-C5 82°; C2-C4-C5-O6 54°; C4-C5-O6-H22 111°; C4-C5-O7-H23 168°; C4-C5-C8-C9 75°; hydrogen bond O6-H···N12 2.10 Å | 2.87

CC#C[C@H]1CC[C@H](B(O)O)CC1:

- 1: C6-C7-B8-O9 -178°; C7-B8-O9-H22 -180°; C7-B8-O10-H23 0°; C3 on C4 equatorial; B8 on C7 equatorial | 0.00
- 2: C6-C7-B8-O9 179°; C7-B8-O9-H22 0°; C7-B8-O10-H23 0°; C3 on C4 equatorial; B8 on C7 equatorial | 9.38
- 3: C6-C7-B8-O9 169°; C7-B8-O9-H22 178°; C7-B8-O10-H23 -179°; C3 on C4 equatorial; B8 on C7 equatorial | 12.65
- 4: C6-C7-B8-O9 -74°; C7-B8-O9-H22 178°; C7-B8-O10-H23 -178°; C3 on C4 equatorial; B8 on C7 equatorial | 13.23